Calculated geometry (isolated molecules, Å, at the energy minimum)

40
C14H23OPSi
H -0.71 -1.89 1.11
P 2.00 0.60 0.30
O -0.77 -2.34 -1.48
H 3.02 -1.65 0.07
C 0.23 -1.67 0.60
H 3.53 0.54 2.14
H -2.84 -0.71 0.54
H 1.96 1.09 2.69
C -0.69 2.61 1.27
H 2.85 -0.82 -1.49
H 0.34 2.87 1.52
H -1.74 0.52 -4.79
H -1.73 -1.73 -3.73
C -0.70 1.44 -3.14
C 3.09 -0.69 -0.44
H 0.31 2.07 -1.37
C -1.30 0.38 -3.82
C -0.73 -1.07 -1.98
H -3.43 0.79 1.26
H 1.02 -1.92 1.31
C -0.15 1.24 -1.89
C -0.17 -0.01 -1.26
H -0.92 3.05 0.30
H 4.11 -0.34 -0.37
C 2.46 0.36 2.06
H -2.80 0.79 -0.39
H -1.08 -0.91 3.14
H 2.25 -0.64 2.44
H -1.35 3.07 2.00
H 0.05 0.39 3.54
H -0.66 2.42 -3.60
H 0.18 -3.64 -0.28
Si -0.96 0.76 1.27
C 0.30 -0.19 0.18
C -1.30 -0.88 -3.23
C 0.30 -2.61 -0.59
H -1.68 0.67 3.61
C -2.66 0.37 0.60
H 1.25 -2.50 -1.13
C -0.89 0.17 3.05

Structure: CP(C)[C@]1([Si](C)(C)C)CCOc2ccccc21

45
C17H26N2
H -1.36 -0.88 -3.20
H -2.94 0.35 -1.85
C -1.04 -0.38 -1.14
C 2.32 0.13 0.43
H -3.55 -2.82 0.95
H -3.42 -1.99 -1.41
C -2.53 -0.08 -0.94
C -2.78 -2.11 0.64
H 1.15 -1.08 -0.62
C 2.61 1.36 1.03
C -0.89 -0.79 1.88
H -4.36 -1.00 -0.31
H 1.26 1.58 -2.45
H -3.02 -0.45 2.01
C 0.23 1.93 -2.33
H -2.46 -1.94 2.73
C 3.77 1.53 1.78
H 3.03 -1.88 0.16
C -0.12 0.50 -0.26
H 5.08 -1.56 1.47
C -0.65 -0.29 -2.61
H -2.67 0.68 -0.17
C 4.67 0.49 1.95
H -0.22 -1.56 1.49
H 0.16 2.95 -2.72
H 1.94 2.20 0.92
C -0.58 0.55 1.20
N 1.21 -0.11 -0.38
H 3.96 2.49 2.24
H 0.21 1.04 1.76
C -2.34 -1.30 1.86
C 4.40 -0.74 1.35
H 0.52 2.58 -0.30
N -0.73 1.10 -3.06
H -1.94 -2.73 0.31
H -1.15 2.31 -0.75
C -0.14 1.92 -0.86
H -0.55 1.15 -4.05
C -3.34 -1.32 -0.55
C 3.24 -0.91 0.62
H -0.61 -0.68 2.93
H 5.57 0.63 2.53
H 0.35 -0.71 -2.76
H -0.85 -1.42 -0.83
H -1.45 1.21 1.29

Structure: c1ccc(N[C@]23CCCCCC[C@H]2CNCC3)cc1

45
C17H26N2
H 0.28 1.69 -0.40
C -3.61 1.83 1.65
H 3.96 -0.01 1.19
H 0.40 -0.64 1.93
H -2.18 -0.66 -0.52
H -0.97 3.46 -0.62
H 2.35 -0.13 1.82
C 1.96 -2.73 1.62
C -2.44 1.14 1.35
H -2.10 -0.54 -2.99
C -1.47 1.71 0.52
C -1.24 -0.81 -1.05
C 1.23 -0.41 -0.97
H 1.90 -2.42 2.66
H 1.41 -1.47 -1.15
H 3.29 0.09 -1.05
N -0.03 -0.37 -3.09
C 3.10 -1.97 0.95
H -1.11 -1.89 -1.20
H 2.22 -3.79 1.63
H -3.02 4.69 -0.06
C 1.08 0.22 -2.35
H -0.08 -3.30 1.52
H -4.74 3.64 1.39
H -1.48 0.94 -2.25
C -0.07 -1.20 1.12
H 0.96 1.32 -2.25
H 2.00 0.06 -2.91
C 2.98 -0.44 0.99
H 0.58 -2.93 -0.04
C -1.71 3.00 0.03
H -4.34 1.36 2.29
C 0.56 -2.60 1.00
C -3.83 3.11 1.15
H 4.02 -2.26 1.47
H 2.35 1.26 -0.16
C -0.08 -0.32 -0.15
H -1.11 -1.33 1.41
H -0.06 0.01 -4.02
C -1.29 -0.13 -2.40
H -2.28 0.16 1.78
C -2.87 3.69 0.34
H 3.22 -2.31 -0.08
N -0.24 1.10 0.22
C 2.48 0.18 -0.32

Structure: c1ccc(N[C@]23CCCCCC[C@@H]2CNCC3)cc1